Calculated electron affinities of radicals (isolated molecules, 298.15 K, from a machine-learned potential, ±2 kJ/mol)

radical: anion; electron affinity (kJ/mol)
CN(C)N1CCN(C([NH])=O)CC1: CN(C)N1CCN(C([NH-])=O)CC1; 259.7
CN(C)N1CCN([S])CC1: CN(C)N1CCN([S-])CC1; 135.0
CN(C)N1CC[N]CC1: CN(C)N1CC[N-]CC1; 87.8